Reaction thermochemistry (calculated, isolated molecules, 298.15 K, from a machine-learned potential, ±3 kJ/mol)

reaction: reaction enthalpy (kJ/mol), ΔG (kJ/mol), log10 K
- CC(Cl)NC(N)=O = C=CNC(N)=O + hydrogen chloride (Cl): 65.9, 19.9, -3.5
- CC(Br)NC(N)=O = C=CNC(N)=O + hydrogen bromide (Br): 74.3, 28.1, -4.9
- NC(=O)NC(Br)CBr = C=CNC(N)=O + bromine (BrBr): 110.8, 63.8, -11.2
- NC(=O)NCCCl = C=CNC(N)=O + hydrogen chloride (Cl): 52.9, 8.2, -1.4
- NC(=O)NCCBr = C=CNC(N)=O + hydrogen bromide (Br): 62.1, 16.9, -3.0
- CCNC(N)=O = C=CNC(N)=O + hydrogen ([H][H]): 113.1, 76.8, -13.4
- NC(=O)NC1CC=CCC1 = C=CNC(N)=O + 1,3-butadiene (C=CC=C): 158.0, 95.7, -16.8
- C=CNC(=O)O + ammonia (N) = C=CNC(N)=O + water (O): 4.7, 3.9, -0.7
- CC#CNC(=O)O + hydroxylamine (NO) = CC#CNC(=O)NO + water (O): -10.1, -4.7, 0.8
- CC#CN + O=C(O)NO = CC#CNC(=O)NO + water (O): -14.0, -9.0, 1.6
- C#CNC(=O)NO + ethane (CC) = CC#CNC(=O)NO + methane (C): -29.3, -30.3, 5.3
- CC=CNC(=O)NO = CC#CNC(=O)NO + hydrogen ([H][H]): 200.1, 158.4, -27.8
- O=C(NO)NC#CCCl + hydrogen chloride (Cl) = CC#CNC(=O)NO + chlorine (ClCl): 101.7, 97.6, -17.1
- CC=CNC(=O)NOC = CC#CNC(=O)NOC + hydrogen ([H][H]): 202.6, 161.7, -28.3
- CONC(=O)NC#CCCl + hydrogen chloride (Cl) = CC#CNC(=O)NOC + chlorine (ClCl): 100.2, 96.5, -16.9
- CC#CN + CONC(=O)O = CC#CNC(=O)NOC + water (O): -12.4, -7.1, 1.2
- CC#CNC(=O)NOCCl + hydrogen chloride (Cl) = CC#CNC(=O)NOC + chlorine (ClCl): 127.3, 124.6, -21.8
- C#CNC(=O)NOC + ethane (CC) = CC#CNC(=O)NOC + methane (C): -28.3, -29.0, 5.1
- CC#CNC(=O)O + CON = CC#CNC(=O)NOC + water (O): -10.1, -3.1, 0.5
- COC(C)(O)CNC(=O)NO = CC(=O)CNC(=O)NO + methanol (CO): 38.3, -21.9, 3.8
- CC(=O)CNC(=O)O + hydroxylamine (NO) = CC(=O)CNC(=O)NO + water (O): -7.5, -1.4, 0.3
- ethane (CC) + O=CCNC(=O)NO = CC(=O)CNC(=O)NO + methane (C): -44.3, -43.5, 7.6
- acetone (CC(C)=O) + CNC(=O)NO = CC(=O)CNC(=O)NO + methane (C): -20.5, -9.8, 1.7
- CC(=O)C(Cl)NC(=O)NO + hydrogen chloride (Cl) = CC(=O)CNC(=O)NO + chlorine (ClCl): 119.9, 116.8, -20.5
- CC(O)(O)CNC(=O)NO = CC(=O)CNC(=O)NO + water (O): 28.5, -25.8, 4.5
- CC(CNC(=O)NO)=NO + water (O) = CC(=O)CNC(=O)NO + hydroxylamine (NO): 41.2, 32.7, -5.7
- CN=C(C)CNC(=O)NO + water (O) = CC(=O)CNC(=O)NO + methylamine (CN): 1.0, -4.8, 0.8
- CC(=O)NC(=O)NC(O)Cl + hydrogen chloride (Cl) = CC(=O)NC(=O)NCO + chlorine (ClCl): 132.0, 127.4, -22.3
- CC(=O)NC(=O)O + NCO = CC(=O)NC(=O)NCO + water (O): -31.8, -27.0, 4.7
- CC(=O)NC(=O)NC=O + hydrogen ([H][H]) = CC(=O)NC(=O)NCO: -52.5, -19.3, 3.4
- ethane (CC) + O=CNC(=O)NCO = CC(=O)NC(=O)NCO + methane (C): -61.3, -59.3, 10.4
- acetamide (CC(N)=O) + O=C(O)NCO = CC(=O)NC(=O)NCO + water (O): -7.8, 2.2, -0.4
- O=C(CCl)NC(=O)NCO + hydrogen chloride (Cl) = CC(=O)NC(=O)NCO + chlorine (ClCl): 105.8, 101.3, -17.7
- acetic acid (CC(=O)O) + NNC(=O)NN = CC(=O)NNC(=O)NN + water (O): -12.3, -6.6, 1.2
- NNC(=O)NNC(=O)CCl + hydrogen chloride (Cl) = CC(=O)NNC(=O)NN + chlorine (ClCl): 100.7, 99.2, -17.4
- ethane (CC) + NNC(=O)NNC=O = CC(=O)NNC(=O)NN + methane (C): -44.9, -42.0, 7.4
- ethane (CC) + O=CNNC(=O)NS = CC(=O)NNC(=O)NS + methane (C): -40.6, -38.9, 6.8
- O=C(CCl)NNC(=O)NS + hydrogen chloride (Cl) = CC(=O)NNC(=O)NS + chlorine (ClCl): 106.7, 102.7, -18.0
- CC(=O)NN + O=C(O)NS = CC(=O)NNC(=O)NS + water (O): -12.3, -4.9, 0.9
- acetic acid (CC(=O)O) + NNC(=O)NS = CC(=O)NNC(=O)NS + water (O): -5.9, 0.6, -0.1
- CC(=O)NN + NC(=O)O = CC(=O)NNC(N)=O + water (O): 1.0, 9.4, -1.7
- NC(=O)NNC(=O)CCl + hydrogen chloride (Cl) = CC(=O)NNC(N)=O + chlorine (ClCl): 106.2, 103.5, -18.1
- ethane (CC) + NC(=O)NNC=O = CC(=O)NNC(N)=O + methane (C): -40.7, -38.9, 6.8
- CC(=O)NNC(=O)O + ammonia (N) = CC(=O)NNC(N)=O + water (O): -6.7, -6.1, 1.1